## Conformers (computed, gas phase, atoms numbered as in the SMILES, hydrogens last, machine-learned potential, ±0.1 kcal/mol)

### CP(C)[C@]1(C(F)(F)F)C[C@H](C[C@@H]2CN[C@@H]3CCCCC[C@@H]23)CCS1

conformer: shape, relative energy (kcal/mol)
1: C1-P2-C4-C5 175°; P2-C4-C5-F6 -67°; C9-C10-C11-C12 168°; C10-C11-C12-C13 -68°; P2 on C4 equatorial; C5 on C4 axial; C11 on C10 equatorial, 0.00
2: C1-P2-C4-C5 37°; P2-C4-C5-F6 172°; C9-C10-C11-C12 71°; C10-C11-C12-C13 178°; P2 on C4 equatorial; C5 on C4 axial; C11 on C10 equatorial, 0.17
3: C1-P2-C4-C5 -84°; P2-C4-C5-F6 -68°; C9-C10-C11-C12 -66°; C10-C11-C12-C13 -80°; P2 on C4 equatorial; C5 on C4 axial; C11 on C10 equatorial, 1.21
4: C1-P2-C4-C5 -84°; P2-C4-C5-F6 53°; C9-C10-C11-C12 151°; C10-C11-C12-C13 -175°; P2 on C4 equatorial; C5 on C4 axial; C11 on C10 equatorial, 1.66
5: C1-P2-C4-C5 162°; P2-C4-C5-F6 -80°; C9-C10-C11-C12 60°; C10-C11-C12-C13 -85°; P2 on C4 equatorial; C5 on C4 axial; C11 on C10 equatorial, 1.72

### C[Si](C)(C/C=N/O)c1cc(/C=N/O)cc2c(C#N)ncc(N)c12

1: C1-Si2-C4-C5 -91°; Si2-C4-C5-N6 -101°; C5-N6-O7-H33 178°; C1-Si2-C8-C9 2°; C9-C10-C11-N12 3°; hydrogen bond N22-H···N6 2.08 Å, 0.00
2: C1-Si2-C4-C5 155°; Si2-C4-C5-N6 -98°; C5-N6-O7-H33 178°; C1-Si2-C8-C9 119°; C9-C10-C11-N12 177°; hydrogen bond N22-H···N6 2.09 Å, 1.57
3: C1-Si2-C4-C5 -148°; Si2-C4-C5-N6 -118°; C5-N6-O7-H33 173°; C1-Si2-C8-C9 -6°; C9-C10-C11-N12 -4°; hydrogen bond N22-H···N6 2.30 Å, 2.36
4: C1-Si2-C4-C5 -65°; Si2-C4-C5-N6 -4°; C5-N6-O7-H33 180°; C1-Si2-C8-C9 1°; C9-C10-C11-N12 2°, 2.87

### C[Si](C)(C/C=N/O)c1cc(/C=N\O)cc2c(C#N)ncc(N)c12

1: C1-Si2-C4-C5 154°; Si2-C4-C5-N6 -101°; C5-N6-O7-H33 177°; C1-Si2-C8-C9 119°; C9-C10-C11-N12 178°; hydrogen bond N22-H···N6 2.09 Å, 0.00
2: C1-Si2-C4-C5 -138°; Si2-C4-C5-N6 -120°; C5-N6-O7-H33 173°; C1-Si2-C8-C9 -4°; C9-C10-C11-N12 -176°, 2.32
3: C1-Si2-C4-C5 -67°; Si2-C4-C5-N6 -1°; C5-N6-O7-H33 -180°; C1-Si2-C8-C9 2°; C9-C10-C11-N12 10°, 2.72
4: C1-Si2-C4-C5 -45°; Si2-C4-C5-N6 -100°; C5-N6-O7-H33 178°; C1-Si2-C8-C9 116°; C9-C10-C11-N12 -10°, 2.73
5: C1-Si2-C4-C5 -67°; Si2-C4-C5-N6 0°; C5-N6-O7-H33 -180°; C1-Si2-C8-C9 0°; C9-C10-C11-N12 178°, 2.81